## Enthalpies of isomers of C9H11NO2, calculated (isolated molecules, 298.15 K, ±0.9 kJ/mol)

isomer: relative enthalpy (kJ/mol)
- CC(=O)C[C@@H]1N[C@H]1c1ccco1: 0.0
- CC(=O)C[C@@H]1N[C@@H]1c1ccco1: 0.8